Computed tautomers (isolated molecules, 298.15 K, ±0.02 eV)

| tautomer A | tautomer B | ΔH (A to B) (eV) | ΔG (A to B) (eV) | B at equilibrium (%) |
| --- | --- | --- | --- | --- |
| NCC=C(O)OCc1ccccc1 | NCCC(=O)OCc1ccccc1 | -0.963 | -0.991 | >99 |
| NCCOC(O)=CBr | NCCOC(=O)CBr | -0.969 | -1.005 | >99 |
| NCCOC(O)=CC(N)=O | NCCOC(=O)CC(N)=O | -0.483 | -0.425 | >99 |
| NCCOC(=O)C=C(N)O | NCCOC(=O)CC(N)=O | -0.361 | -0.345 | >99 |
| N=C(O)C=C(O)OCCN | NCCOC(=O)CC(N)=O | -1.372 | -1.356 | >99 |
| N=C(O)CC(=O)OCCN | NCCOC(=O)CC(N)=O | -0.641 | -0.596 | >99 |
| NCCOC(=O)C=CO | NCCOC(=O)CC=O | 0.121 | 0.095 | 2 |